Computed enthalpies of isomers of C8H10O3 (isolated molecules, 298.15 K, ±0.9 kJ/mol):

{"isomer": "C#C[C@@H](O)CC(=O)C[C@@H]1CO1", "relative_enthalpy_kj_per_mol": 0}
{"isomer": "C#C[C@@H](O)CC(=O)C[C@H]1CO1", "relative_enthalpy_kj_per_mol": 0}